Heats of reaction (calculated, gas phase, 298.15 K, ±0.4 to 1 kcal/mol)

reaction,heat of reaction (kcal/mol)
O=C(CO)NCO + ClCl = O=C(CO)NC(O)Cl + Cl,-31.0
c1ccc(Cc2cc(-c3ccccc3)on2)cc1 + ClCl = Clc1ccccc1Cc1cc(-c2ccccc2)on1 + Cl,-29.8
CSc1cccc2ccc([N+](=O)[O-])cc12 + 3 [H][H] = CSc1cccc2ccc(N)cc12 + 2 O,-110.0
COC(=O)c1cc(SC)cc(C2CC2)c1 + [H][H] = CCCc1cc(SC)cc(C(=O)OC)c1,-35.8
Nc1ccc(C(F)(F)F)cc1 + O[N+](=O)[O-] = Nc1ccc(C(F)(F)F)cc1[N+](=O)[O-] + O,-30.8
CCOC(=S)CC=O + ClCl = O=CCC(=S)OCCCl + Cl,-26.3
CC(C=[N+]=[N-])CCS(C)(=O)=O + O = CC(CO)CCS(C)(=O)=O + N#N,-58.3
CC(=[N+]=[N-])c1ccco1 + O[N+](=O)[O-] = CC(=[N+]=[N-])c1cc([N+](=O)[O-])co1 + O,-27.3
CCc1cnc(N(C)C)nc1 + ClCl = CCc1cnc(N(C)C)nc1Cl + Cl,-32.5
COC(=O)C1=CCCC1C(N)=O + O = CO + NC(=O)C1CCC=C1C(=O)O,5.0
CC=CC + [H][H] = CCCC,-27.5
CC(=O)C1CCCCC1C(F)(F)F + ClCl = CC(=O)C1CCCC(Cl)C1C(F)(F)F + Cl,-27.9